# Computed conformers (gas phase, atoms numbered as in the SMILES, hydrogens last, from a machine-learned potential, ±0.1 kcal/mol)

## CC(C)(C)c1nncc2c1[C@H](S(N)(=O)=O)CCC2

conformer: shape | ΔE (kcal/mol)
1: C1-C2-C5-N6 171°; C10-C11-S12-N13 -45°; C11-S12-N13-H30 102° | 0.00
2: C1-C2-C5-N6 -63°; C10-C11-S12-N13 172°; C11-S12-N13-H30 120° | 0.24
3: C1-C2-C5-N6 -5°; C10-C11-S12-N13 154°; C11-S12-N13-H30 127° | 0.41
4: C1-C2-C5-N6 117°; C10-C11-S12-N13 60°; C11-S12-N13-H30 114° | 0.44
5: C1-C2-C5-N6 -6°; C10-C11-S12-N13 -99°; C11-S12-N13-H30 123° | 2.41

## C#CCNC(=O)OCC=C

1: C2-C3-N4-C5 -177°; C3-N4-C5-O6 3°; N4-C5-O7-C8 -180°; C5-O7-C8-C9 -81°; O7-C8-C9-C10 -119° | 0.00
2: C2-C3-N4-C5 -106°; C3-N4-C5-O6 -12°; N4-C5-O7-C8 177°; C5-O7-C8-C9 -177°; O7-C8-C9-C10 -124° | 0.14
3: C2-C3-N4-C5 -92°; C3-N4-C5-O6 -15°; N4-C5-O7-C8 178°; C5-O7-C8-C9 -180°; O7-C8-C9-C10 0° | 0.17
4: C2-C3-N4-C5 -173°; C3-N4-C5-O6 8°; N4-C5-O7-C8 -179°; C5-O7-C8-C9 178°; O7-C8-C9-C10 124° | 0.30
5: C2-C3-N4-C5 -174°; C3-N4-C5-O6 8°; N4-C5-O7-C8 -179°; C5-O7-C8-C9 -180°; O7-C8-C9-C10 0° | 0.37

## CC/C=C(/c1ccc(C(F)(F)F)cc1)C1CC1

1: C1-C2-C3-C4 -120°; C3-C4-C5-C6 -35°; C7-C8-C9-F10 -71°; C3-C4-C15-C16 135° | 0.00
2: C1-C2-C3-C4 -118°; C3-C4-C5-C6 -145°; C7-C8-C9-F10 91°; C3-C4-C15-C16 -134° | 0.22
3: C1-C2-C3-C4 -116°; C3-C4-C5-C6 -146°; C7-C8-C9-F10 13°; C3-C4-C15-C16 -133° | 0.23
4: C1-C2-C3-C4 126°; C3-C4-C5-C6 147°; C7-C8-C9-F10 -94°; C3-C4-C15-C16 130° | 0.25

## CC(=O)N/C=N/C(=O)Cc1ccc(Cl)cc1

1: C1-C2-N4-C5 -180°; C2-N4-C5-N6 177°; C5-N6-C7-O8 -35°; N6-C7-C9-C10 -66°; C7-C9-C10-C11 97° | 0.00
2: C1-C2-N4-C5 -179°; C2-N4-C5-N6 176°; C5-N6-C7-O8 -36°; N6-C7-C9-C10 -66°; C7-C9-C10-C11 -77° | 0.00
3: C1-C2-N4-C5 0°; C2-N4-C5-N6 177°; C5-N6-C7-O8 -30°; N6-C7-C9-C10 -70°; C7-C9-C10-C11 94° | 0.25
4: C1-C2-N4-C5 1°; C2-N4-C5-N6 176°; C5-N6-C7-O8 -29°; N6-C7-C9-C10 -70°; C7-C9-C10-C11 -88° | 0.26
5: C1-C2-N4-C5 179°; C2-N4-C5-N6 -178°; C5-N6-C7-O8 24°; N6-C7-C9-C10 -79°; C7-C9-C10-C11 -74° | 0.43

## CC(=O)N/C=N\C(=O)Cc1ccc(Cl)cc1

1: C1-C2-N4-C5 -179°; C2-N4-C5-N6 -180°; C5-N6-C7-O8 1°; N6-C7-C9-C10 76°; C7-C9-C10-C11 -87°; hydrogen bond N4-H···O8 1.86 Å | 0.00
2: C1-C2-N4-C5 -178°; C2-N4-C5-N6 178°; C5-N6-C7-O8 7°; N6-C7-C9-C10 75°; C7-C9-C10-C11 -91°; hydrogen bond N4-H···O8 1.87 Å | 0.03
3: C1-C2-N4-C5 180°; C2-N4-C5-N6 179°; C5-N6-C7-O8 5°; N6-C7-C9-C10 76°; C7-C9-C10-C11 -91°; hydrogen bond N4-H···O8 1.86 Å | 0.38
4: C1-C2-N4-C5 179°; C2-N4-C5-N6 179°; C5-N6-C7-O8 1°; N6-C7-C9-C10 -180°; C7-C9-C10-C11 -75°; hydrogen bond N4-H···O8 1.86 Å | 0.54

## CC(=O)NC/C=C\CN

1: C1-C2-N4-C5 -173°; C2-N4-C5-C6 79°; N4-C5-C6-C7 -110°; C6-C7-C8-N9 112°; C7-C8-N9-H20 170°; hydrogen bond N9-H···O3 2.25 Å | 0.00
2: C1-C2-N4-C5 177°; C2-N4-C5-C6 150°; N4-C5-C6-C7 64°; C6-C7-C8-N9 -85°; C7-C8-N9-H20 -173°; hydrogen bond N4-H···N9 2.09 Å | 0.49
3: C1-C2-N4-C5 -179°; C2-N4-C5-C6 -157°; N4-C5-C6-C7 18°; C6-C7-C8-N9 -75°; C7-C8-N9-H20 -51°; hydrogen bond N4-H···N9 2.01 Å | 0.90
4: C1-C2-N4-C5 -175°; C2-N4-C5-C6 86°; N4-C5-C6-C7 -105°; C6-C7-C8-N9 -129°; C7-C8-N9-H20 -175° | 2.13
5: C1-C2-N4-C5 -178°; C2-N4-C5-C6 -151°; N4-C5-C6-C7 -126°; C6-C7-C8-N9 130°; C7-C8-N9-H20 174° | 2.43